## Computed proton affinities (gas phase, 298.15 K, ±0.5 kcal/mol)

### C=CCSCC(N)=O

ion formed	atom	proton affinity (kcal/mol)
C=CCSCC(N)=[OH+]	O	213.2
C=CC[SH+]CC(N)=O	S	203.4

### C=CCSCC1CC1

ion formed	atom	proton affinity (kcal/mol)
C=CC[SH+]CC1CC1	S	205.7

### C=CCSCC=C

ion formed	atom	proton affinity (kcal/mol)
C=CC[SH+]CC=C	S	203.5